## Calculated reaction energies (isolated molecules, 298.15 K, machine-learned potential, ±0.03 eV)

reaction,type,reaction enthalpy (eV),Gibbs energy of reaction (eV)
Nc1nc(N)c([N+](=O)[O-])s1 + O = Nc1csc(N)n1 + O[N+](=O)[O-],reverse of the nitration of the aromatic ring with nitric acid,1.532,1.474